Calculated proton affinities (isolated molecules, 298.15 K, ±2 kJ/mol):

CC(=CCC#N)CC(=O)O

ion formed              atom  proton affinity (kJ/mol)
CC(=CCC#N)CC(O)=[OH+]   O     854
CC(=CCC#[NH+])CC(=O)O   N     814
CC(=CCC#N)CC(=O)[OH2+]  O     788

CC(=CCC#N)N(C)C

ion formed           atom  proton affinity (kJ/mol)
CC(=CCC#N)[NH+](C)C  N     935
CC(=CCC#[NH+])N(C)C  N     832

CC(=CCC#N)S(C)=O

ion formed            atom  proton affinity (kJ/mol)
CC(=CCC#N)S(C)=[OH+]  O     896

CC(=CCC(=O)O)c1ccc(N)cc1

ion formed                     atom  proton affinity (kJ/mol)
CC(=CCC(=O)O)c1ccc([NH3+])cc1  N     890
CC(=CCC(O)=[OH+])c1ccc(N)cc1   O     869

CC(=CCCO)c1ccc(N)cc1

ion formed                 atom  proton affinity (kJ/mol)
CC(=CCCO)c1ccc([NH3+])cc1  N     897
CC(=CCC[OH2+])c1ccc(N)cc1  O     849

CC(=CCCl)c1ccc(C#N)cc1

ion formed                  atom  proton affinity (kJ/mol)
CC(=CCCl)c1ccc(C#[NH+])cc1  N     819